Calculated electron affinities of radicals (isolated molecules, 298.15 K, machine-learned potential, ±0.6 kcal/mol)

radical	anion	electron affinity (kcal/mol)
[O]B(O)C1=CCCC1c1ccco1	[O-]B(O)C1=CCCC1c1ccco1	75.6